Bond dissociation enthalpy by substituent, calculated (isolated molecules, 298.15 K, ±2 kJ/mol)

substituent     molecule                      product                               bond dissociation enthalpy (kJ/mol)
aminomethyl     NCc1cccc2ccc(Br)cc12          NCc1cccc2c[c]c(Br)cc12 + [H]          477
dimethylamino   CN(C)c1cccc2ccc(Br)cc12       CN(C)c1cccc2c[c]c(Br)cc12 + [H]       477
carbamoyl       NC(=O)c1cccc2ccc(Br)cc12      NC(=O)c1cccc2c[c]c(Br)cc12 + [H]      478
amino           Nc1cccc2ccc(Br)cc12           Nc1cccc2c[c]c(Br)cc12 + [H]           478
acetoxy         CC(=O)Oc1cccc2ccc(Br)cc12     CC(=O)Oc1cccc2c[c]c(Br)cc12 + [H]     478
mercapto        Sc1cccc2ccc(Br)cc12           Sc1cccc2c[c]c(Br)cc12 + [H]           478
chloro          Clc1cccc2ccc(Br)cc12          Clc1cccc2c[c]c(Br)cc12 + [H]          478
methylsulfonyl  CS(=O)(=O)c1cccc2ccc(Br)cc12  CS(=O)(=O)c1cccc2c[c]c(Br)cc12 + [H]  479